## Calculated bond dissociation enthalpy by substituent (isolated molecules, 298.15 K, machine-learned potential, ±0.4 kcal/mol)

substituent: molecule, product, bond dissociation enthalpy (kcal/mol)
formyl: O=CCCCB(O)O, O=CCC[CH]B(O)O + [H], 97.1
trifluoromethoxy: OB(O)CCCOC(F)(F)F, OB(O)[CH]CCOC(F)(F)F + [H], 95.1
cyano: N#CCCCB(O)O, N#CCC[CH]B(O)O + [H], 94.8
hydroxy: OCCCB(O)O, OCC[CH]B(O)O + [H], 95.2
carbamoyl: NC(=O)CCCB(O)O, NC(=O)CC[CH]B(O)O + [H], 96.7
H: CCCB(O)O, CC[CH]B(O)O + [H], 94.1
acetamido: CC(=O)NCCCB(O)O, CC(=O)NCC[CH]B(O)O + [H], 95.5

methyl: CSCC(C)CO, CS[CH]C(C)CO + [H], 92.7
hydroxy: CSCC(O)CO, CS[CH]C(O)CO + [H], 94.4
hydroxymethyl: CSCC(CO)CO, CS[CH]C(CO)CO + [H], 92.3
H: CSCCCO, CS[CH]CCO + [H], 92.6
methoxycarbonyl: COC(=O)C(CO)CSC, COC(=O)C([CH]SC)CO + [H], 92.8
methoxy: COC(CO)CSC, COC([CH]SC)CO + [H], 90.7